Computed enthalpies of isomers (gas phase, 298.15 K)

C14H18O2 (±0.3 kcal/mol)

isomer: enthalpy above the lowest of these (kcal/mol)
C=C(COC)CO/C=C\Cc1ccccc1: 0.0
C=C(COC)CO/C=C/Cc1ccccc1: 0.5

C3H7FN2O2 (±0.4 kcal/mol)

NC(=O)[C@](N)(O)CF: 0.0
NC[C@H](CF)[N+](=O)[O-]: 81.3

C11H9N5OS (±0.8 kcal/mol)

O=C(Nc1cc[nH]n1)c1cc(S)cc2[nH]cnc12: 0.0
CSc1ncc(Oc2cnc[nH]2)c2cncnc12: 30.3

C16H21ClN2O3 (±0.9 kcal/mol)

CN(C(=O)N(C(=O)O)[C@]1(C)CCC[C@H](Cl)C1)c1ccccc1: 0.0
COc1cc(Cl)c(CN[C@H]2NCC[C@H]3C[C@H](O)[C@H]32)c(C=O)c1: 70.6

C7H13NO2S (±0.2 kcal/mol)

NS(=O)(=O)[C@H]1C[C@@H]2CC[C@@H]2C1: 0.0
NS(=O)(=O)[C@@H]1C[C@@H]2CC[C@@H]2C1: 2.3
NS(=O)(=O)C1C[C@H]2CC[C@@H]2C1: 20.0

C7H7N3O3 (±0.6 kcal/mol)

CC(=O)Nc1ccnc(C(=O)O)n1: 0.0
CC(=O)N[C@H]1C(=O)NC(=O)[C@@H]1C#N: 2.7
CC(=O)Oc1ccnc(C(N)=O)n1: 9.0
COC(=O)c1cnc(C(N)=O)nc1: 14.5
CC(=O)Oc1cc(N)nc(C=O)n1: 18.2
O=C(O)[C@H]1NCc2cncnc2O1: 24.2
CC(=O)Nc1cccnc1ON=O: 74.1
CC(=O)Nc1cc([N+](=O)[O-])ccn1: 75.2
CC(=O)Nc1cncc([N+](=O)[O-])c1: 81.9
CC(=O)c1cccnc1N[N+](=O)[O-]: 101.7
C=Cc1cnc(OC)nc1[N+](=O)[O-]: 111.5
N#C[C@](N)(C[N+](=O)[O-])c1ccco1: 113.9